## Enthalpies of isomers, calculated (isolated molecules, 298.15 K)

### C10H18N2O2S (±0.011 eV)

{"isomer": "C1C[C@@H]2N[C@@H]3NCSC[C@H]3COC[C@@H]2O1", "delta_h_relative_to_the_lowest_isomer_listed_ev": 0.000}
{"isomer": "C1C[C@@H]2N[C@@H]3NCSC[C@@H]3COC[C@H]2O1", "delta_h_relative_to_the_lowest_isomer_listed_ev": 0.041}
{"isomer": "C1C[C@@H]2N[C@H]3NCSC[C@@H]3COC[C@@H]2O1", "delta_h_relative_to_the_lowest_isomer_listed_ev": 0.062}
{"isomer": "C1C[C@@H]2N[C@H]3NCSC[C@@H]3COC[C@H]2O1", "delta_h_relative_to_the_lowest_isomer_listed_ev": 0.184}

### C10H14N2O (±0.01 eV)

{"isomer": "CC(=O)N[C@@H]1C=CCC[C@@H]1CC#N", "delta_h_relative_to_the_lowest_isomer_listed_ev": 0.000}
{"isomer": "CC(=O)N[C@@H]1C=CCC[C@H]1CC#N", "delta_h_relative_to_the_lowest_isomer_listed_ev": 0.033}

### C17H25N5 (±0.04 eV)

{"isomer": "Cn1nc2nncc(C[C@@H]3CC[C@@H]4CCCCC[C@@H]4C3)c2n1", "delta_h_relative_to_the_lowest_isomer_listed_ev": 0.000}
{"isomer": "CNc1c(C(C)(C)C)cnnc1CCc1ccccc1NN", "delta_h_relative_to_the_lowest_isomer_listed_ev": 0.285}
{"isomer": "CN[C@@H]1CC[C@@H](Cc2cnnnc2)C[C@H]2C[C@@H](C#N)CC[C@H]21", "delta_h_relative_to_the_lowest_isomer_listed_ev": 0.458}

### C6H10O4 (±0.009 eV)

{"isomer": "COC(=O)/C=C/[C@@H](O)OC", "delta_h_relative_to_the_lowest_isomer_listed_ev": 0.000}
{"isomer": "COC(=O)/C=C\\[C@@H](O)OC", "delta_h_relative_to_the_lowest_isomer_listed_ev": 0.028}